Conformers, computed (gas phase, atoms numbered as in the SMILES, hydrogens last, ±0.4 kJ/mol)

**Cc1ccc(/C=C/[C@H]2C[C@H]2CO)cc1**

conformer: shape, ΔE (kJ/mol)
1: C4-C5-C6-C7 1°; C6-C7-C8-C9 154°; C9-C10-C11-O12 145°; C10-C11-O12-H28 -55°, 0.00
2: C4-C5-C6-C7 6°; C6-C7-C8-C9 20°; C9-C10-C11-O12 152°; C10-C11-O12-H28 178°, 7.54
3: C4-C5-C6-C7 -1°; C6-C7-C8-C9 22°; C9-C10-C11-O12 -83°; C10-C11-O12-H28 51°, 8.20
4: C4-C5-C6-C7 176°; C6-C7-C8-C9 21°; C9-C10-C11-O12 -81°; C10-C11-O12-H28 -178°, 11.31
5: C4-C5-C6-C7 17°; C6-C7-C8-C9 -128°; C9-C10-C11-O12 24°; C10-C11-O12-H28 67°, 12.25

**Cc1ccc(/C=C\[C@H]2C[C@H]2CO)cc1**

1: C4-C5-C6-C7 32°; C6-C7-C8-C9 176°; C9-C10-C11-O12 144°; C10-C11-O12-H28 -64°, 0.00
2: C4-C5-C6-C7 -147°; C6-C7-C8-C9 169°; C9-C10-C11-O12 -86°; C10-C11-O12-H28 52°, 6.84
3: C4-C5-C6-C7 39°; C6-C7-C8-C9 174°; C9-C10-C11-O12 154°; C10-C11-O12-H28 179°, 7.83
4: C4-C5-C6-C7 -30°; C6-C7-C8-C9 -135°; C9-C10-C11-O12 26°; C10-C11-O12-H28 69°, 9.00
5: C4-C5-C6-C7 31°; C6-C7-C8-C9 49°; C9-C10-C11-O12 -82°; C10-C11-O12-H28 53°, 11.29

**Cc1ccc(/C=C\[C@H]2C[C@@H]2CO)cc1**

1: C4-C5-C6-C7 -146°; C6-C7-C8-C9 164°; C9-C10-C11-O12 -146°; C10-C11-O12-H28 -63°, 0.00
2: C4-C5-C6-C7 -144°; C6-C7-C8-C9 164°; C9-C10-C11-O12 -148°; C10-C11-O12-H28 -174°, 0.22
3: C4-C5-C6-C7 -49°; C6-C7-C8-C9 -138°; C9-C10-C11-O12 -162°; C10-C11-O12-H28 46°, 2.21
4: C4-C5-C6-C7 -37°; C6-C7-C8-C9 -116°; C9-C10-C11-O12 -150°; C10-C11-O12-H28 -46°, 4.26
5: C4-C5-C6-C7 33°; C6-C7-C8-C9 48°; C9-C10-C11-O12 83°; C10-C11-O12-H28 -50°, 6.24

**FC(F)(F)Oc1[nH]cnc1S**

1: F1-C2-O5-C6 -60°; C2-O5-C6-N7 -92°; N9-C10-S11-H14 -46°, 0.00
2: F1-C2-O5-C6 -179°; C2-O5-C6-N7 -85°; N9-C10-S11-H14 16°, 1.21
3: F1-C2-O5-C6 -60°; C2-O5-C6-N7 -87°; N9-C10-S11-H14 -178°, 1.49

14
FC(F)(F)Oc1[nH]cnc1S conformer 1, 0.00 kJ/mol
F 2.0386 -1.4711 0.0517
C 0.9005 -1.9639 0.5163
F 0.8975 -3.2694 0.3622
F 0.8445 -1.6844 1.8201
O -0.1826 -1.4727 -0.1443
C -0.3334 -0.1146 -0.0918
N -1.0908 0.4793 0.8848
C -1.1095 1.8056 0.5914
N -0.4130 2.0841 -0.4839
C 0.0804 0.8783 -0.9312
S 1.1270 0.6973 -2.3194
H -1.5213 0.0129 1.6627
H -1.6427 2.5208 1.1923
H 0.4050 1.4979 -3.1109

14
FC(F)(F)Oc1[nH]cnc1S conformer 2, 1.21 kJ/mol
F 2.3961 -1.1944 2.1422
C 1.8194 -0.7409 1.0514
F 1.8197 -1.6883 0.1283
F 2.5398 0.2805 0.5791
O 0.5617 -0.3458 1.3891
C -0.1974 0.1331 0.3547
N -0.1301 1.4455 -0.0472
C -1.0578 1.5871 -1.0257
N -1.7129 0.4717 -1.2511
C -1.1802 -0.4546 -0.3852
S -1.7497 -2.1029 -0.2640
H 0.5111 2.1362 0.2984
H -1.2144 2.5169 -1.5431
H -2.4053 -2.0441 -1.4270

14
FC(F)(F)Oc1[nH]cnc1S conformer 3, 1.49 kJ/mol
F 0.8524 0.2719 2.2323
C 1.5018 0.7839 1.1971
F 2.1757 1.8428 1.5907
F 2.3632 -0.1381 0.7660
O 0.6586 1.1829 0.2064
C -0.1284 0.1943 -0.3246
N 0.3061 -0.5987 -1.3597
C -0.7415 -1.3946 -1.6884
N -1.7980 -1.1517 -0.9485
C -1.4262 -0.1487 -0.0862
S -2.5721 0.4851 1.0696
H 1.2275 -0.5970 -1.7583
H -0.6832 -2.1320 -2.4689
H -1.7360 1.3999 1.5724